Stick-man of single atoms of C, H and S, C12H4S3, computed

Start (Å):
C (1.44, 0.12, -0.01); C (0.87, 1.40, -0.08); C (-0.71, 1.39, -0.04); C (-1.61, -0.01, -0.03); C (-0.91, -1.26, -0.00); C (0.77, -1.28, 0.02); S (-0.02, -3.02, -0.02); S (-0.01, -4.48, -0.02); S (0.05, -6.09, -0.08); H (-3.68, -0.70, -0.03); H (-2.29, -1.53, -0.10); H (2.57, -1.01, 0.07); H (3.48, -0.10, -0.04); C (-2.53, -10.17, 0.07); C (-1.75, -8.97, -0.02); C (-1.03, -7.89, -0.05); C (1.06, -7.91, -0.09); C (1.71, -9.08, 0.12); C (2.53, -10.17, 0.01)

Relaxed: C6H2S, C6S2 and H2
Energy released: 32.4 eV, ±2%

Relaxed positions (Å):
C (0.88, -0.44, 0.02); C (0.66, 0.83, -0.02); C (-0.43, 1.50, -0.20); C (-1.61, 0.76, -0.41); C (-1.47, -0.63, -0.39); C (-0.23, -1.30, -0.17); S (-0.14, -3.00, -0.15); S (1.81, -5.56, -0.96); S (0.13, -6.44, -1.15); H (-2.57, 1.21, -0.57); H (-2.34, -1.25, -0.54); H (3.14, -2.98, 0.02); H (3.88, -3.09, 0.09); C (-2.90, -10.00, 0.44); C (-1.86, -9.22, 0.40); C (-0.86, -8.44, 0.35); C (0.19, -7.61, 0.24); C (1.27, -7.66, 1.05); C (2.40, -7.45, 1.62)

Heated to 2200 K, 1.5 ps at each temperature: C12H2S3 and H2